Conformers, computed (gas phase, atoms numbered as in the SMILES, hydrogens last, ±0.4 kJ/mol)

CC(=O)Nc1ccc(/C=N/c2nnc[nH]2)cc1:

{"conformer": "1", "shape": "C1-C2-N4-C5 178°; C2-N4-C5-C6 2°; C7-C8-C9-N10 -180°; C9-N10-C11-N12 -1°", "energy_above_the_lowest_kj_per_mol": 0.0}
{"conformer": "2", "shape": "C1-C2-N4-C5 179°; C2-N4-C5-C6 1°; C7-C8-C9-N10 0°; C9-N10-C11-N12 0°", "energy_above_the_lowest_kj_per_mol": 0.3}
{"conformer": "3", "shape": "C1-C2-N4-C5 0°; C2-N4-C5-C6 0°; C7-C8-C9-N10 179°; C9-N10-C11-N12 1°", "energy_above_the_lowest_kj_per_mol": 15.4}

CC(=O)Nc1ccc(C=O)cc1OCc1ncoc1F:

{"conformer": "1", "shape": "C1-C2-N4-C5 -176°; C2-N4-C5-C6 -1°; C7-C8-C9-O10 180°; C11-C12-O13-C14 6°; C12-O13-C14-C15 176°", "energy_above_the_lowest_kj_per_mol": 0.0}
{"conformer": "2", "shape": "C1-C2-N4-C5 176°; C2-N4-C5-C6 3°; C7-C8-C9-O10 -180°; C11-C12-O13-C14 -3°; C12-O13-C14-C15 -178°", "energy_above_the_lowest_kj_per_mol": 1.3}
{"conformer": "3", "shape": "C1-C2-N4-C5 179°; C2-N4-C5-C6 3°; C7-C8-C9-O10 -179°; C11-C12-O13-C14 -91°; C12-O13-C14-C15 -149°", "energy_above_the_lowest_kj_per_mol": 1.6}
{"conformer": "4", "shape": "C1-C2-N4-C5 -176°; C2-N4-C5-C6 0°; C7-C8-C9-O10 179°; C11-C12-O13-C14 3°; C12-O13-C14-C15 69°", "energy_above_the_lowest_kj_per_mol": 3.5}
{"conformer": "5", "shape": "C1-C2-N4-C5 178°; C2-N4-C5-C6 1°; C7-C8-C9-O10 -1°; C11-C12-O13-C14 1°; C12-O13-C14-C15 73°", "energy_above_the_lowest_kj_per_mol": 6.0}